# Acidities (computed, isolated molecules, 298.15 K, ±2 kJ/mol)

## CSCC#CCNC(C)=O

| ion formed | atom | deprotonation enthalpy (kJ/mol) |
| --- | --- | --- |
| CSCC#CC[N-]C(C)=O | N | 1474 |
| [CH2-]C(=O)NCC#CCSC | C | 1548 |

## CSCC#CCO

| ion formed | atom | deprotonation enthalpy (kJ/mol) |
| --- | --- | --- |
| CSCC#CC[O-] | O | 1536 |

## CSCC#CCOC(C)=O

| ion formed | atom | deprotonation enthalpy (kJ/mol) |
| --- | --- | --- |
| [CH2-]C(=O)OCC#CCSC | C | 1527 |

## CSCC#CCS(C)(=O)=O

| ion formed | atom | deprotonation enthalpy (kJ/mol) |
| --- | --- | --- |
| CSCC#C[CH-]S(C)(=O)=O | C | 1455 |
| [CH2-]S(=O)(=O)CC#CCSC | C | 1508 |

## CSCC#CC[N+](=O)[O-]

| ion formed | atom | deprotonation enthalpy (kJ/mol) |
| --- | --- | --- |
| CSCC#C[CH-][N+](=O)[O-] | C | 1412 |

## FCC#CCS

| ion formed | atom | deprotonation enthalpy (kJ/mol) |
| --- | --- | --- |
| FCC#CC[S-] | S | 1445 |

## N#CCC#CCC#N

| ion formed | atom | deprotonation enthalpy (kJ/mol) |
| --- | --- | --- |
| N#C[CH-]C#CCC#N | C | 1429 |